**Reaction energies, computed (isolated molecules, 298.15 K, ±0.6 kcal/mol)**

reaction: reaction enthalpy (kcal/mol)
CNC(=O)CCN(C)N=O + O (water) → CN(CCC(=O)O)N=O + CN (methylamine): 5.5
CCOS(=O)(=O)O + CN (methylamine) → NCCOS(=O)(=O)O + C (methane): -11.9
CN=C(C)CCCCOC + O (water) → COCCCCC(C)=O + CN (methylamine): -0.5
CSC1(C=O)CC(Cl)C1 + Cl (hydrogen chloride) → CSC1(C=O)CCC1 + ClCl (chlorine): 30.7
ClC1CNCC2NCCC12 + Cl (hydrogen chloride) → C1CC2CCNC2CN1 + ClCl (chlorine): 30.7
CC(=O)O (acetic acid) + OCCC1CC1 ((2-hydroxyethyl)cyclopropane) → CC(=O)OCCC1CC1 + O (water): -4.1
CC(C)(C)CN(C=O)CCl + Cl (hydrogen chloride) → CN(C=O)CC(C)(C)C + ClCl (chlorine): 30.6
CC(O)=CC(=O)O + O (water) → CC(O)(O)CC(=O)O: -5.9
C#N (hydrogen cyanide) + CCSCCl → N#CCSCCl + C (methane): -6.5
ClCCc1cc(Cl)on1 + Cl (hydrogen chloride) → CCc1cc(Cl)on1 + ClCl (chlorine): 27.9
COc1snc(Cl)c1Cl + Cl (hydrogen chloride) → COc1sncc1Cl + ClCl (chlorine): 28.5
C#CC1COC(=C)C1 + O (water) → C#CC1COC(CO)C1: -5.4